**Enthalpies of homolysis of NN1CC(Cl)CC1=O, computed (gas phase, 298.15 K, from a machine-learned potential, ±1.9 kJ/mol)**

bond: radicals formed | enthalpy of homolysis (kJ/mol)
N-N: [NH2] + O=C1CC(Cl)C[N]1 | 318
C-Cl: NN1C[CH]CC1=O + [Cl] | 344
N-H: [NH]N1CC(Cl)CC1=O + [H] | 347
C-H: NN1[CH]C(Cl)CC1=O + [H] | 380
C-H: NN1CC(Cl)[CH]C1=O + [H] | 399
C-H: NN1C[C](Cl)CC1=O + [H] | 403